# Calculated heats of reaction (isolated molecules, 298.15 K, ±0.6 kcal/mol)

reaction,ΔH (kcal/mol),ΔG (kcal/mol),log10 K
CC(C)CBS → SBCC1CC1 + [H][H] (hydrogen),38.5,30.5,-22.3
CBS + CC1CC1 (methylcyclopropane) → SBCC1CC1 + C (methane),0.0,1.9,-1.4
SBCC1CC1Cl + Cl (hydrogen chloride) → SBCC1CC1 + ClCl (chlorine),29.6,28.6,-21.0
CCCCBS → SBCC1CC1 + [H][H] (hydrogen),36.6,28.8,-21.1
OCCB[SiH3] + Cl (hydrogen chloride) → [SiH3]BCCCl + O (water),-5.9,-6.4,4.7
CB[SiH3] + CCCl (chloroethane) → [SiH3]BCCCl + C (methane),-1.7,1.2,-0.8
[SiH3]BC(Cl)CCl + Cl (hydrogen chloride) → [SiH3]BCCCl + ClCl (chlorine),30.3,30.0,-22.0
C#CCC1C=CC2=CCCC21 → C#CCC1C=CC2=CC=CC21 + [H][H] (hydrogen),27.3,18.7,-13.7
C#CCC1C=CC2=CC=CC21Cl + Cl (hydrogen chloride) → C#CCC1C=CC2=CC=CC21 + ClCl (chlorine),28.0,27.3,-20.0
C#CC(Cl)C1C=CC2=CC=CC21 + Cl (hydrogen chloride) → C#CCC1C=CC2=CC=CC21 + ClCl (chlorine),26.8,26.2,-19.2
C#CCC1C(O)CC2=CC=CC21 → C#CCC1C=CC2=CC=CC21 + O (water),8.5,-2.5,1.8
C1=CC2C3=CC(CCC13)C2C1CC1 → C1=CC2C(=C1)C=CC2C1CC1 + C=C (ethylene),-13.4,-27.7,20.3
ClC1CC=C2C=CC(C3CC3)C21 → C1=CC2C(=C1)C=CC2C1CC1 + Cl (hydrogen chloride),14.7,3.9,-2.8
C1=CC2C(=C1)CCC2C1CC1 → C1=CC2C(=C1)C=CC2C1CC1 + [H][H] (hydrogen),26.8,18.1,-13.3
ClC1CC1C1C=CC2=CC=CC21 + Cl (hydrogen chloride) → C1=CC2C(=C1)C=CC2C1CC1 + ClCl (chlorine),28.1,27.7,-20.3